# Computed electron affinities of radicals (isolated molecules, 298.15 K, ±2 kJ/mol)

| radical | anion | electron affinity (kJ/mol) |
| --- | --- | --- |
| [C]#CCC1C=C1CCO | [C-]#CCC1C=C1CCO | 321 |
| C#CCC1C=C1CC[O] | C#CCC1C=C1CC[O-] | 207 |